A relaxed molecule: calculated positions (Å); atoms in no particular order

atom x y z
C1 0.669 0.198 -1.053
H2 4.291 1.539 -1.262
C3 -3.460 -1.181 0.968
H4 -3.841 -1.554 0.020
H5 3.374 2.989 -0.888
H6 -1.809 -2.508 1.155
O7 2.373 0.868 1.102
H8 0.362 -0.006 1.046
O9 0.257 -0.034 -2.267
H10 -1.586 -0.970 1.992
H11 -4.001 -1.634 1.796
F12 -3.696 0.187 1.011
C13 -1.976 -1.429 1.086
H14 -0.609 -0.547 -2.148
O15 -1.688 -1.204 -1.258
H16 4.402 2.256 0.369
C17 -0.005 -0.217 0.063
C18 -1.227 -0.940 -0.132
C19 2.599 1.220 -0.016
O20 1.819 0.911 -1.111
C21 3.751 2.057 -0.473

Bonds of each atom but hydrogen, with their lengths:
C1: O9 1.303, C17 1.368, O20 1.354
C3: H4 1.088, H11 1.088, F12 1.389, C13 1.509
O7: C19 1.194
O9: C1 1.303, H14 1.014
F12: C3 1.389
C13: C3 1.509, H6 1.094, H10 1.088, C18 1.511
O15: C18 1.245
C17: C1 1.368, H8 1.070, C18 1.433
C18: C13 1.511, O15 1.245, C17 1.433
C19: O7 1.194, O20 1.379, C21 1.496
O20: C1 1.354, C19 1.379
C21: H2 1.087, H5 1.088, H16 1.083, C19 1.496

Double bonds: C1=C17, O7=C19, O15=C18

C1=C17 E: O20 and C18 on opposite sides

SMILES: CC(=O)O/C(O)=C/C(=O)CCF

Atoms in the order of the SMILES: C21, C19, O7, O20, C1, O9, C17, C18, O15, C13, C3, F12